**Computed enthalpies of homolysis (gas phase, 298.15 K, ±0.4 kcal/mol)**

**O=CCCC(=O)C=O**

| bond | radicals formed | enthalpy of homolysis (kcal/mol) |
| --- | --- | --- |
| C-C | O=[C]CCC=O + [CH]=O | 73.5 |
| C-C | [CH2]C=O + [CH2]C(=O)C=O | 77.0 |
| C-C | [CH]=O + [CH2]CC(=O)C=O | 84.5 |
| C-C | [CH2]CC=O + O=[C]C=O | 84.5 |
| C-H | O=[C]C(=O)CCC=O + [H] | 89.0 |
| C-H | O=[C]CCC(=O)C=O + [H] | 90.4 |
| C-H | O=CC[CH]C(=O)C=O + [H] | 92.2 |
| C-H | O=C[CH]CC(=O)C=O + [H] | 92.8 |

**O=CCCC(=O)S**

| bond | radicals formed | enthalpy of homolysis (kcal/mol) |
| --- | --- | --- |
| C-S | O=[C]CCC=O + [SH] | 75.1 |
| C-C | [CH2]C=O + [CH2]C(=O)S | 79.0 |
| C-C | [CH2]CC=O + O=[C]S | 81.9 |
| C-C | [CH]=O + [CH2]CC(=O)S | 84.6 |
| S-H | O=CCCC(=O)[S] + [H] | 88.9 |
| C-H | O=[C]CCC(=O)S + [H] | 90.3 |
| C-H | O=C[CH]CC(=O)S + [H] | 92.3 |
| C-H | O=CC[CH]C(=O)S + [H] | 93.8 |